# Computed isomers (gas phase, 298.15 K)

## C11H11NO (±2 kJ/mol)

isomer: enthalpy above the lowest of these (kJ/mol)
C#Cc1cc(C)c(N)cc1C(C)=O: 113
Cc1cc(Cc2ccccc2)on1: 93
CCc1cc(-c2ccccc2)on1: 89
COc1ccc2ccncc2c1C: 11
CCOc1cccc2ccncc12: 0

## C6H10NO2P (±0.8 kJ/mol)

CP(C)[C@@H]1C(=O)N[C@@H]1C=O: 3
CP(C)[C@@H]1C(=O)N[C@H]1C=O: 0

## C15H15NO (±1.1 kJ/mol)

Cc1ccc(/C=C/OCc2ccncc2)cc1: 1
Cc1ccc(/C=C\OCc2ccncc2)cc1: 0

## C5H9NO6 (±0.9 kJ/mol)

O=C(O)C[C@@H](O)[C@H](O)C[N+](=O)[O-]: 5
O=C(O)C[C@@H](O)[C@@H](O)C[N+](=O)[O-]: 0